Conformers of C[C@H]1[C@@H](F)[C@@](C#N)(OCCN(C)C)CN1B(O)O, calculated (isolated molecules, atoms numbered as in the SMILES, hydrogens last, from a machine-learned potential, ±0.4 kJ/mol):

conformer	shape	relative energy (kJ/mol)
1	C3-C5-O8-C9 -61°; C5-O8-C9-C10 -176°; O8-C9-C10-N11 -180°; C9-C10-N11-C12 161°; C14-N15-B16-O17 10°	0.00
2	C3-C5-O8-C9 -61°; C5-O8-C9-C10 179°; O8-C9-C10-N11 176°; C9-C10-N11-C12 -166°; C14-N15-B16-O17 9°	3.04
3	C3-C5-O8-C9 -60°; C5-O8-C9-C10 -167°; O8-C9-C10-N11 67°; C9-C10-N11-C12 71°; C14-N15-B16-O17 10°	3.46
4	C3-C5-O8-C9 -173°; C5-O8-C9-C10 -175°; O8-C9-C10-N11 -177°; C9-C10-N11-C12 77°; C14-N15-B16-O17 -175°	9.87
5	C3-C5-O8-C9 179°; C5-O8-C9-C10 -172°; O8-C9-C10-N11 56°; C9-C10-N11-C12 59°; C14-N15-B16-O17 5°	10.33